## Electron affinities of radicals, computed (isolated molecules, 298.15 K, from a machine-learned potential, ±0.6 kcal/mol)

{"radical": "CN(C)C[C](C#N)OCn1nnc(Br)n1", "anion": "CN(C)C[C-](C#N)OCn1nnc(Br)n1", "electron_affinity_kcal_per_mol": 48.7}
{"radical": "CN(C)CC1CC(C)(C([NH])=O)CCC1O", "anion": "CN(C)CC1CC(C)(C([NH-])=O)CCC1O", "electron_affinity_kcal_per_mol": 70.0}
{"radical": "CN(C)CC1CC(C)(C(N)=O)CCC1[O]", "anion": "CN(C)CC1CC(C)(C(N)=O)CCC1[O-]", "electron_affinity_kcal_per_mol": 53.2}
{"radical": "CN(C)COc1cc([N]OC(F)F)c(F)[nH]1", "anion": "CN(C)COc1cc([N-]OC(F)F)c(F)[nH]1", "electron_affinity_kcal_per_mol": 29.2}
{"radical": "CN(C)C[Si](C)(C)C1CCCC[N]C1", "anion": "CN(C)C[Si](C)(C)C1CCCC[N-]C1", "electron_affinity_kcal_per_mol": 19.4}
{"radical": "CN(C)C[Si](C)(C)c1ccc(C=C[N]C(=O)C2CCSC2)cc1", "anion": "CN(C)C[Si](C)(C)c1ccc(C=C[N-]C(=O)C2CCSC2)cc1", "electron_affinity_kcal_per_mol": 65.4}
{"radical": "CN(C)C[Si](C)(C)c1ccc(C=CNC(=O)[C]2CCSC2)cc1", "anion": "CN(C)C[Si](C)(C)c1ccc(C=CNC(=O)[C-]2CCSC2)cc1", "electron_affinity_kcal_per_mol": 49.3}
{"radical": "CN(C)Cc1nnc(Cl)c(C([O])=NO)n1", "anion": "CN(C)Cc1nnc(Cl)c(C([O-])=NO)n1", "electron_affinity_kcal_per_mol": 75.7}
{"radical": "CN(C)Cc1nnc(Cl)c(C(O)=N[O])n1", "anion": "CN(C)Cc1nnc(Cl)c(C(O)=N[O-])n1", "electron_affinity_kcal_per_mol": 70.5}
{"radical": "CN(C)CC1=NN=C[N]1", "anion": "CN(C)Cc1nnc[n-]1", "electron_affinity_kcal_per_mol": 79.0}